Relaxed molecules, calculated positions (Å). Atoms in no particular order

atom x y z
H1 -1.141 -1.657 1.135
F2 3.157 -0.009 1.420
F3 2.097 0.992 -0.167
O4 -1.552 2.608 -0.233
O5 1.289 -0.858 0.761
H6 0.567 -0.637 -1.166
C7 0.383 -1.222 -0.270
F8 3.090 -0.868 -0.556
C9 2.396 -0.202 0.362
Cl10 0.637 -2.927 -0.711
C11 -1.319 1.332 -0.583
H12 -2.288 0.504 1.091
C13 -1.311 0.422 0.614
H14 -1.536 3.125 -1.048
O15 -1.146 0.988 -1.725
C16 -1.020 -1.026 0.255
H17 -1.711 -1.374 -0.510
H18 -0.589 0.811 1.332

SMILES: O=C(O)CC[C@H](Cl)OC(F)(F)F

atom x y z
O1 -1.989 1.164 2.459
H2 -2.723 0.672 2.831
H3 -0.780 -1.422 1.108
O4 -1.445 -0.958 1.624
H5 -1.107 -0.076 -1.171
C6 -0.072 0.226 -1.358
C7 1.015 -1.368 -3.193
C8 1.830 -0.457 0.042
H9 -0.112 1.252 -1.731
O10 2.830 -1.041 0.162
H11 -0.025 2.031 0.809
C12 0.696 0.205 -0.054
C13 0.504 -0.640 -2.382
C14 0.158 0.998 1.115
H15 1.462 -2.006 -3.916
B16 -1.148 0.367 1.749
H17 0.907 1.057 1.909

SMILES: C#CCC(=C=O)CB(O)O

atom x y z
O1 1.155 1.032 0.184
H2 0.735 -1.766 0.809
C3 -0.059 -1.065 0.573
H4 -0.422 -0.600 1.484
H5 0.781 -0.393 -1.344
H6 -0.147 1.939 -1.232
C7 0.396 -0.025 -0.400
Cl8 -1.398 -2.006 -0.137
C9 -0.146 1.326 -0.342
H10 -0.896 1.558 0.404

SMILES: ClC[C@H]1CO1

atom x y z
H1 -1.496 0.929 1.028
O2 -2.690 -2.674 2.120
H3 1.200 -0.502 -1.968
C4 -0.604 1.058 0.429
C5 1.309 2.342 -0.175
S6 0.663 -2.895 0.838
C7 0.908 0.255 -1.252
H8 -0.099 2.969 1.304
H9 1.289 -1.850 1.404
C10 -0.882 -2.115 0.517
H11 2.597 1.541 -1.677
C12 1.699 1.391 -1.098
C13 -0.248 0.077 -0.498
C14 0.168 2.199 0.596
C15 -1.083 -1.171 -0.643
C16 -1.840 -2.406 1.375
H17 -0.814 -1.685 -1.567
F18 2.061 3.444 -0.019
H19 -2.140 -0.907 -0.714

SMILES: O=C=C(S)Cc1ccc(F)cc1

atom x y z
H1 -0.269 -2.160 -1.037
C2 -0.753 -1.220 -0.757
H3 0.901 -0.927 -3.040
H4 -2.960 -0.166 -1.877
C5 0.283 0.314 2.471
C6 1.198 1.464 2.115
H7 2.227 0.098 3.525
C8 -0.450 -0.357 1.378
H9 -1.488 -0.641 1.584
H10 -2.137 0.707 -3.285
H11 2.220 -0.457 1.776
H12 1.236 2.299 2.798
C13 -2.049 0.088 -2.402
C14 -0.862 -0.347 -1.978
C15 1.783 0.163 2.544
H16 -1.753 -1.449 -0.371
N17 0.084 -0.585 0.251
C18 0.423 -0.016 -2.673
H19 1.244 1.704 1.064
H20 -0.251 0.386 3.407
H21 1.119 0.449 -1.977
H22 0.256 0.652 -3.515

SMILES: C=C(C)C/N=C/C1CC1

atom x y z
H1 0.529 -2.596 1.607
H2 1.335 3.365 0.649
H3 0.710 2.030 -2.459
C4 0.510 0.148 -0.386
C5 0.361 -1.991 0.718
C6 1.164 -0.687 0.718
H7 -2.795 -1.952 -0.353
C8 1.233 2.288 0.671
H9 -2.451 -2.983 0.868
C10 -0.946 -0.329 -0.373
H11 0.596 -2.597 -0.159
C12 0.181 2.377 -1.570
H13 1.611 1.777 1.543
N14 -2.046 -2.453 0.110
C15 0.671 1.645 -0.355
H16 -1.353 -1.030 1.553
H17 0.888 -0.207 -1.354
C18 -1.076 -1.496 0.594
O19 -1.856 0.089 -1.048
H20 0.339 3.448 -1.469
H21 1.045 -0.195 1.683
H22 2.228 -0.834 0.549
H23 -0.878 2.182 -1.734

SMILES: C=C(C)[C@H]1CC[C@H](N)C1=O